## Computed bond strengths (gas phase, 298.15 K, ±0.5 kcal/mol)

### COCN=CCCN

bond: radicals formed, bond dissociation enthalpy (kcal/mol)
C-C: [CH2]C=NCOC + [CH2]N, 72.7
C-N: [CH2]OC + [N]=CCCN, 74.6
C-O: C[O] + [CH2]N=CCCN, 76.8
C-O: [CH3] + NCCC=NC[O], 82.5
C-H: CO[CH]N=CCCN + [H], 82.9
C-N: [CH2]CC=NCOC + [NH2], 87.0
C-H: COCN=C[CH]CN + [H], 89.9
C-H: COCN=CC[CH]N + [H], 92.3
C-C: [CH]=NCOC + [CH2]CN, 92.5
C-H: [CH2]OCN=CCCN + [H], 96.1
C-H: COCN=[C]CCN + [H], 97.7
N-H: COCN=CCC[NH] + [H], 101.1

### COCN=CCN

C-N: [CH2]OC + [N]=CCN, 74.7
C-N: [CH2]C=NCOC + [NH2], 75.2
C-H: COCN=C[CH]N + [H], 75.6
C-O: C[O] + [CH2]N=CCN, 77.0
C-H: CO[CH]N=CCN + [H], 81.7
C-O: [CH3] + NCC=NC[O], 82.4
C-C: [CH]=NCOC + [CH2]N, 84.1
C-H: [CH2]OCN=CCN + [H], 96.5
C-H: COCN=[C]CN + [H], 97.6
N-H: COCN=CC[NH] + [H], 100.0

### COCN=CCNC(C)=O

C-N: [CH2]OC + CC(=O)NCC=[N], 77.2
C-O: C[O] + [CH2]N=CCNC(C)=O, 77.2
C-H: COCN=C[CH]NC(C)=O + [H], 79.7
C-H: CO[CH]N=CCNC(C)=O + [H], 81.6
C-O: [CH3] + CC(=O)NCC=NC[O], 82.9
C-C: [CH]=NCOC + [CH2]NC(C)=O, 86.6
C-N: [CH2]C=NCOC + CC([NH])=O, 86.7
C-C: COCN=CCN[C]=O + [CH3], 88.6
C-H: [CH2]OCN=CCNC(C)=O + [H], 96.1
C-N: COCN=CC[NH] + C[C]=O, 97.9
C-H: [CH2]C(=O)NCC=NCOC + [H], 98.5
C-H: COCN=[C]CNC(C)=O + [H], 100.0
N-H: COCN=CC[N]C(C)=O + [H], 109.1

### COCN=CCS(C)(=O)=O

C-S: [CH2]C=NCOC + C[S](=O)=O, 61.7
C-S: COCN=CC[S](=O)=O + [CH3], 73.2
C-O: C[O] + [CH2]N=CCS(C)(=O)=O, 76.1
C-N: [CH2]OC + CS(=O)(=O)CC=[N], 76.8
C-H: CO[CH]N=CCS(C)(=O)=O + [H], 78.0
C-O: [CH3] + CS(=O)(=O)CC=NC[O], 84.0
C-H: COCN=C[CH]S(C)(=O)=O + [H], 93.1
C-C: [CH]=NCOC + [CH2]S(C)(=O)=O, 94.5
C-H: [CH2]OCN=CCS(C)(=O)=O + [H], 98.5
C-H: COCN=[C]CS(C)(=O)=O + [H], 100.1
C-H: [CH2]S(=O)(=O)CC=NCOC + [H], 104.5

### COCN=CCSC

C-S: [CH2]C=NCOC + C[S], 63.2
C-S: COCN=CC[S] + [CH3], 74.9
C-N: [CH2]OC + CSCC=[N], 75.0
C-O: C[O] + [CH2]N=CCSC, 76.4
C-H: CO[CH]N=CCSC + [H], 79.0
C-O: [CH3] + CSCC=NC[O], 83.0
C-H: COCN=C[CH]SC + [H], 84.2
C-C: [CH]=NCOC + [CH2]SC, 84.4
C-H: [CH2]SCC=NCOC + [H], 93.9
C-H: [CH2]OCN=CCSC + [H], 97.0
C-H: COCN=[C]CSC + [H], 99.0

### COCN=CCc1ccccc1

C-N: [CH2]OC + [N]=CCc1ccccc1, 74.7
C-O: C[O] + [CH2]N=CCc1ccccc1, 76.7
C-C: [CH]=NCOC + [CH2]c1ccccc1, 79.0
C-H: CO[CH]N=CCc1ccccc1 + [H], 81.5
C-H: COCN=C[CH]c1ccccc1 + [H], 82.1
C-O: [CH3] + [O]CN=CCc1ccccc1, 82.8
C-C: [CH2]C=NCOC + [c]1ccccc1, 92.0
C-H: [CH2]OCN=CCc1ccccc1 + [H], 96.2
C-H: COCN=[C]Cc1ccccc1 + [H], 98.4
C-H: COCN=CCc1c[c]ccc1 + [H], 112.5
C-H: COCN=CCc1[c]cccc1 + [H], 112.6
C-H: COCN=CCc1cc[c]cc1 + [H], 112.9